## Bonds broken and formed, computed (gas phase, 298.15 K, bond dissociation enthalpies in kcal/mol, ±0.5 kcal/mol)

C=CCCCC[N+](=O)[O-] + Cl (hydrogen chloride) → O=[N+]([O-])CCCl + C=CCC (1-butene)
Broken: C-C in C=CCCCC[N+](=O)[O-] 91.5, Cl-H in Cl (hydrogen chloride) 103.0
Formed: C-Cl in O=[N+]([O-])CCCl 83.5, C-H in C=CCC (1-butene) 101.6
ΔH = 194.5 - 185.1 = 9.4 kcal/mol